Computed isomers (isolated molecules, 298.15 K):

C11H13FN6O3S2 (±0.04 eV):

isomer,ΔH relative to the lowest isomer listed (eV)
C[C@@H](N/C(=N/c1nccc(S)n1)c1ncon1)[C@@H](F)S(C)(=O)=O,0.000
N[C@@]1(SCC(=O)Nc2ncco2)CS[C@@H]([C@@H](F)c2nnon2)C1,0.941

C12H14S (±0.01 eV):

isomer,ΔH relative to the lowest isomer listed (eV)
C=C(C)[C@@H]1C[C@@H]1/C=C/c1cccs1,0.000
C=C(C)[C@@H]1C[C@@H]1/C=C\c1cccs1,0.061
C=C(C)[C@@H]1C[C@H]1/C=C/c1cccs1,0.062
C=C(C)[C@@H]1C[C@H]1/C=C\c1cccs1,0.093

C10H17OP (±0.01 eV):

isomer,ΔH relative to the lowest isomer listed (eV)
C=CO[C@@H](/C=C/C1CC1)P(C)C,0.000
C=CO[C@@H](/C=C\C1CC1)P(C)C,0.023

C10H8F4O2S (±0.03 eV):

isomer,ΔH relative to the lowest isomer listed (eV)
Fc1ccc(COC(=S)COC(F)(F)F)cc1,0.000
C=Cc1cc(F)c(S)c(C(F)(F)F)c1OCO,0.570

C14H24N6O3 (±0.014 eV):

isomer,ΔH relative to the lowest isomer listed (eV)
O=C(N[C@@H]1CCCOC1)N[C@H](C[C@@H]1CCCOC1)c1nnn[nH]1,0.000
O=C(N[C@@H]1CCCOC1)N[C@H](C[C@H]1CCCOC1)c1nnn[nH]1,0.024
O=C(N[C@@H]1CCCOC1)N[C@@H](C[C@H]1CCCOC1)c1nnn[nH]1,0.214
O=C(N[C@@H]1CCCOC1)N[C@@H](C[C@@H]1CCCOC1)c1nnn[nH]1,0.218

C7H10N2O2 (±0.009 eV):

isomer,ΔH relative to the lowest isomer listed (eV)
C=C(C)[C@@H]1C(=O)NC(=O)[C@H]1N,0.000
C=C(C)[C@@H]1C(=O)NC(=O)[C@@H]1N,0.061